Calculated effects of one substituent (gas phase, 298.15 K, ±2 kJ/mol)

Deprotonation enthalpy:

substituent: molecule | product | deprotonation enthalpy (kJ/mol)
methylsulfonyl: CS(=O)(=O)c1c[nH]c(C(N)=O)n1 | CS(=O)(=O)c1c[n-]c(C(N)=O)n1 | 1366.4
chloro: NC(=O)c1nc(Cl)c[nH]1 | NC(=O)c1nc(Cl)c[n-]1 | 1401.1
ethynyl: C#Cc1c[nH]c(C(N)=O)n1 | C#Cc1c[n-]c(C(N)=O)n1 | 1404.9
hydroxy: NC(=O)c1nc(O)c[nH]1 | NC(=O)c1nc(O)c[n-]1 | 1426.2
H: NC(=O)c1ncc[nH]1 | NC(=O)c1ncc[n-]1 | 1437.0

fluoro: COC(=O)NC(=O)NF | COC(=O)[N-]C(=O)NF | 1401.3
acetyl: COC(=O)NC(=O)NC(C)=O | COC(=O)[N-]C(=O)NC(C)=O | 1404.8
acetoxy: COC(=O)NC(=O)NOC(C)=O | COC(=O)[N-]C(=O)NOC(C)=O | 1422.7
benzyl: COC(=O)NC(=O)NCc1ccccc1 | COC(=O)[N-]C(=O)NCc1ccccc1 | 1444.8
H: COC(=O)NC(N)=O | COC(=O)[N-]C(N)=O | 1451.2

Hydrogenation of the C=C bond with [H][H]:

substituent: molecule | product | reaction enthalpy (kJ/mol)
fluoro: FC1=CCCC1 | FC1CCCC1 | -120.5
trifluoromethyl: FC(F)(F)C1=CCCC1 | FC(F)(F)C1CCCC1 | -118.0
propargyl: C#CCC1=CCCC1 | C#CCC1CCCC1 | -106.6
methyl: CC1=CCCC1 | CC1CCCC1 | -102.3
methoxy: COC1=CCCC1 | COC1CCCC1 | -91.2